Electron affinities of radicals, computed (isolated molecules, 298.15 K, ±2 kJ/mol):

radical	anion	electron affinity (kJ/mol)
CC(C)C1Oc2ccc([O])c(S(=O)(=O)Nc3cnsc3)c2C1N	CC(C)C1Oc2ccc([O-])c(S(=O)(=O)Nc3cnsc3)c2C1N	314
CC(C)C1Oc2ccc(O)c(S(=O)(=O)[N]c3cnsc3)c2C1N	CC(C)C1Oc2ccc(O)c(S(=O)(=O)[N-]c3cnsc3)c2C1N	361
COC(=O)[CH]N(C)C(=O)COC(C)=O	COC(=O)[CH-]N(C)C(=O)COC(C)=O	213
COC(=O)CN(C)C(=O)[CH]OC(C)=O	COC(=O)CN(C)C(=O)[CH-]OC(C)=O	173
[CH2]C(=O)OCC(=O)N(C)CC(=O)OC	[CH2-]C(=O)OCC(=O)N(C)CC(=O)OC	221
CN(C)C[N]C(=O)OCO	CN(C)C[N-]C(=O)OCO	298
[CH2]C(=O)Oc1ccnc(CC)n1	[CH2-]C(=O)Oc1ccnc(CC)n1	248
[NH]Cc1ccc2cc(Br)oc2c1	[NH-]Cc1ccc2cc(Br)oc2c1	115
[CH2]C(=O)CC1CN1C#N	[CH2-]C(=O)CC1CN1C#N	232
CN(C)c1cccc([N]CC(C)(C)C)c1	CN(C)c1cccc([N-]CC(C)(C)C)c1	164